Calculated positions (Å), a relaxed molecule. Atoms in the order of the SMILES, hydrogens last

atom x y z
C1 0.979 2.166 -0.468
O2 0.869 1.231 0.599
C3 -0.223 0.365 0.502
O4 -1.434 1.053 0.447
C5 -0.146 -0.514 1.752
Cl6 -0.529 0.402 3.234
N7 -0.142 -0.401 -0.722
C8 1.083 -1.172 -0.854
C9 -1.310 -1.204 -1.042
H10 1.257 1.673 -1.398
H11 1.759 2.860 -0.171
H12 0.044 2.701 -0.615
H13 -1.575 1.431 1.321
H14 0.857 -0.910 1.872
H15 -0.872 -1.319 1.686
H16 1.937 -0.563 -0.574
H17 1.192 -1.472 -1.895
H18 1.085 -2.084 -0.242
H19 -2.208 -0.604 -0.962
H20 -1.211 -1.553 -2.069
H21 -1.412 -2.091 -0.400

Bonds of each atom but hydrogen, with their lengths:
C1: O2 1.423, H10 1.089, H11 1.085, H12 1.087
O2: C1 1.423, C3 1.397
C3: O2 1.397, O4 1.394, C5 1.530, N7 1.446
O4: C3 1.394, H13 0.963
C5: C3 1.530, Cl6 1.784, H14 1.085, H15 1.086
Cl6: C5 1.784
N7: C3 1.446, C8 1.453, C9 1.453
C8: N7 1.453, H16 1.086, H17 1.089, H18 1.098
C9: N7 1.453, H19 1.083, H20 1.089, H21 1.100

SMILES: CO[C@](O)(CCl)N(C)C